Calculated bond strengths of Fc1nc2ccccc2[nH]1 (gas phase, 298.15 K, ±0.02 eV):

bond: radicals formed; bond dissociation enthalpy (eV)
C-F: [F] + [c]1nc2ccccc2[nH]1; 5.632
C-H: Fc1nc2[c]cccc2[nH]1 + [H]; 4.978
C-H: Fc1nc2c[c]ccc2[nH]1 + [H]; 4.908
C-H: Fc1nc2cc[c]cc2[nH]1 + [H]; 4.911
C-H: Fc1nc2ccc[c]c2[nH]1 + [H]; 4.934
N-H: FC1=Nc2ccccc2[N]1 + [H]; 4.157